**Reaction enthalpies from bond strengths, calculated (gas phase, 298.15 K, bond dissociation enthalpies in kJ/mol, machine-learned potential, ±2 kJ/mol)**

CC(=O)C(N)(C#N)Cc1ccco1 + F → CC(=O)C(N)(C#N)CF + c1ccoc1; broken C-C in CC(=O)C(N)(C#N)Cc1ccco1 476, F-H in F 570; formed C-F in CC(=O)C(N)(C#N)CF 466, C-H in c1ccoc1 502; ΔH 1046 - 968 = 78 kJ/mol